**Reaction enthalpies from bond strengths, computed (isolated molecules, 298.15 K, bond dissociation enthalpies in kcal/mol, machine-learned potential, ±0.5 kcal/mol)**

COC(=O)C(CSC)OC(C)=O + F (hydrogen fluoride) → CSCC(F)OC(C)=O + COC=O (methyl formate)
Broken: C-C in COC(=O)C(CSC)OC(C)=O 89.3, F-H in F (hydrogen fluoride) 136.3
Formed: C-F in CSCC(F)OC(C)=O 115.4, C-H in COC=O (methyl formate) 99.4
ΔH = 225.6 - 214.8 = 10.8 kcal/mol

O=C(NCF)c1cccc(F)c1 + [H][H] (hydrogen) → F (hydrogen fluoride) + CNC(=O)c1cccc(F)c1
Broken: F-C in O=C(NCF)c1cccc(F)c1 108.4, H-H in [H][H] (hydrogen) 104.1
Formed: F-H in F (hydrogen fluoride) 136.3, C-H in CNC(=O)c1cccc(F)c1 93.4
ΔH = 212.5 - 229.7 = -17.2 kcal/mol

CSC1CCC1 (methylthiocyclobutane) + CCl (chloromethane) → CSC1CC(C)C1 + Cl (hydrogen chloride)
Broken: C-H in CSC1CCC1 (methylthiocyclobutane) 100.2, C-Cl in CCl (chloromethane) 83.6
Formed: C-C in CSC1CC(C)C1 90.8, H-Cl in Cl (hydrogen chloride) 103.0
ΔH = 183.8 - 193.8 = -10.0 kcal/mol